## Bonds broken and formed (computed, gas phase, 298.15 K, bond dissociation enthalpies in kcal/mol, ±0.6 kcal/mol)

CN(CC(F)(F)F)c1ncco1 + CCl -> C + FC(F)(F)CN(CCl)c1ncco1: ΔH -6.9 kcal/mol
  broken: H-C in CN(CC(F)(F)F)c1ncco1 93.3, C-Cl in CCl 83.6
  formed: H-C in C 104.7, C-Cl in FC(F)(F)CN(CCl)c1ncco1 79.1

C#CC(=O)C(=CC=C)C(C)(C)C + Cl -> C#CC(=O)Cl + C=CC=CC(C)(C)C: ΔH 3.3 kcal/mol
  broken: C-C in C#CC(=O)C(=CC=C)C(C)(C)C 88.7, Cl-H in Cl 103.0
  formed: C-Cl in C#CC(=O)Cl 79.6, C-H in C=CC=CC(C)(C)C 108.8

CSCCC(C)C(C)=O + O -> CSCCC(O)C(C)=O + C: ΔH 6.6 kcal/mol
  broken: C-C in CSCCC(C)C(C)=O 81.4, O-H in O 118.6
  formed: C-O in CSCCC(O)C(C)=O 88.7, C-H in C 104.7